**Bond dissociation enthalpy by substituent, computed (isolated molecules, 298.15 K, ±0.5 kcal/mol)**

substituent	molecule	product	bond dissociation enthalpy (kcal/mol)
bromo	CC(N)CBr	C[C](N)CBr + [H]	84.1
methylsulfonyl	CC(N)CS(C)(=O)=O	C[C](N)CS(C)(=O)=O + [H]	88.4
chloro	CC(N)CCl	C[C](N)CCl + [H]	88.7
nitro	CC(N)C[N+](=O)[O-]	C[C](N)C[N+](=O)[O-] + [H]	88.7
tert-butyl	CC(N)CC(C)(C)C	C[C](N)CC(C)(C)C + [H]	89.3
aminomethyl	CC(N)CCN	C[C](N)CCN + [H]	89.7
dimethylamino	CC(N)CN(C)C	C[C](N)CN(C)C + [H]	89.8
methylthio	CSCC(C)N	CSC[C](C)N + [H]	89.8
mercapto	CC(N)CS	C[C](N)CS + [H]	90.0
amino	CC(N)CN	C[C](N)CN + [H]	90.3
vinyl	C=CCC(C)N	C=CC[C](C)N + [H]	90.6
isopropyl	CC(C)CC(C)N	C[C](N)CC(C)C + [H]	90.8
cyclopropyl	CC(N)CC1CC1	C[C](N)CC1CC1 + [H]	90.9
trifluoromethyl	CC(N)CC(F)(F)F	C[C](N)CC(F)(F)F + [H]	91.0
carbamoyl	CC(N)CC(N)=O	C[C](N)CC(N)=O + [H]	91.1
H	CC(C)N	C[C](C)N + [H]	91.1
fluoro	CC(N)CF	C[C](N)CF + [H]	91.2
formyl	CC(N)CC=O	C[C](N)CC=O + [H]	91.2
phenyl	CC(N)Cc1ccccc1	C[C](N)Cc1ccccc1 + [H]	91.3
acetyl	CC(=O)CC(C)N	C[C](N)CC(C)=O + [H]	91.3
ethyl	CCCC(C)N	CCC[C](C)N + [H]	91.3
methyl	CCC(C)N	CC[C](C)N + [H]	91.3
methoxy	COCC(C)N	COC[C](C)N + [H]	91.3
methoxycarbonyl	COC(=O)CC(C)N	COC(=O)C[C](C)N + [H]	91.4
carboxy	CC(N)CC(=O)O	C[C](N)CC(=O)O + [H]	91.5
benzyl	CC(N)CCc1ccccc1	C[C](N)CCc1ccccc1 + [H]	91.5
acetoxy	CC(=O)OCC(C)N	C[C](N)COC(C)=O + [H]	91.6
acetamido	CC(=O)NCC(C)N	C[C](N)CNC(C)=O + [H]	91.6
cyano	CC(N)CC#N	C[C](N)CC#N + [H]	91.7
ethynyl	C#CCC(C)N	C#CC[C](C)N + [H]	91.7
hydroxymethyl	CC(N)CCO	C[C](N)CCO + [H]	91.9
hydroxy	CC(N)CO	C[C](N)CO + [H]	92.8

substituent	molecule	product	bond dissociation enthalpy (kcal/mol)
dimethylamino	CN(C)C1CCCCO1	CN(C)C1CCC[CH]O1 + [H]	95.7
cyclopropyl	C1CCC(C2CC2)OC1	[CH]1CCCC(C2CC2)O1 + [H]	95.9
amino	NC1CCCCO1	NC1CCC[CH]O1 + [H]	96.0
H	C1CCOCC1	[CH]1CCCCO1 + [H]	96.0
methyl	CC1CCCCO1	CC1CCC[CH]O1 + [H]	96.0
tert-butyl	CC(C)(C)C1CCCCO1	CC(C)(C)C1CCC[CH]O1 + [H]	96.0
ethyl	CCC1CCCCO1	CCC1CCC[CH]O1 + [H]	96.0
isopropyl	CC(C)C1CCCCO1	CC(C)C1CCC[CH]O1 + [H]	96.1
benzyl	c1ccc(CC2CCCCO2)cc1	[CH]1CCCC(Cc2ccccc2)O1 + [H]	96.1
aminomethyl	NCC1CCCCO1	NCC1CCC[CH]O1 + [H]	96.2
phenyl	c1ccc(C2CCCCO2)cc1	[CH]1CCCC(c2ccccc2)O1 + [H]	96.2
vinyl	C=CC1CCCCO1	C=CC1CCC[CH]O1 + [H]	96.2
methoxycarbonyl	COC(=O)C1CCCCO1	COC(=O)C1CCC[CH]O1 + [H]	96.3
acetyl	CC(=O)C1CCCCO1	CC(=O)C1CCC[CH]O1 + [H]	96.5
hydroxymethyl	OCC1CCCCO1	OCC1CCC[CH]O1 + [H]	96.5
formyl	O=CC1CCCCO1	O=CC1CCC[CH]O1 + [H]	96.5
acetamido	CC(=O)NC1CCCCO1	CC(=O)NC1CCC[CH]O1 + [H]	96.7
carbamoyl	NC(=O)C1CCCCO1	NC(=O)C1CCC[CH]O1 + [H]	96.7
hydroxy	OC1CCCCO1	OC1CCC[CH]O1 + [H]	96.7
ethynyl	C#CC1CCCCO1	C#CC1CCC[CH]O1 + [H]	96.8
methoxy	COC1CCCCO1	COC1CCC[CH]O1 + [H]	96.8
methylthio	CSC1CCCCO1	CSC1CCC[CH]O1 + [H]	96.8
trifluoromethyl	FC(F)(F)C1CCCCO1	FC(F)(F)C1CCC[CH]O1 + [H]	96.8
methylsulfonyl	CS(=O)(=O)C1CCCCO1	CS(=O)(=O)C1CCC[CH]O1 + [H]	96.9
mercapto	SC1CCCCO1	SC1CCC[CH]O1 + [H]	96.9
carboxy	O=C(O)C1CCCCO1	O=C(O)C1CCC[CH]O1 + [H]	97.2
acetoxy	CC(=O)OC1CCCCO1	CC(=O)OC1CCC[CH]O1 + [H]	97.4
fluoro	FC1CCCCO1	FC1CCC[CH]O1 + [H]	97.6
nitro	O=[N+]([O-])C1CCCCO1	O=[N+]([O-])C1CCC[CH]O1 + [H]	97.7
chloro	ClC1CCCCO1	ClC1CCC[CH]O1 + [H]	97.8
bromo	BrC1CCCCO1	BrC1CCC[CH]O1 + [H]	97.8
cyano	N#CC1CCCCO1	N#CC1CCC[CH]O1 + [H]	97.9

substituent	molecule	product	bond dissociation enthalpy (kcal/mol)
isopropyl	COCNS(=O)(=O)CC(C)C	COC[N]S(=O)(=O)CC(C)C + [H]	102.3
ethyl	CCCS(=O)(=O)NCOC	CCCS(=O)(=O)[N]COC + [H]	102.4
H	COCNS(C)(=O)=O	COC[N]S(C)(=O)=O + [H]	102.5
tert-butyl	COCNS(=O)(=O)CC(C)(C)C	COC[N]S(=O)(=O)CC(C)(C)C + [H]	102.6
methyl	CCS(=O)(=O)NCOC	CCS(=O)(=O)[N]COC + [H]	102.6
cyclopropyl	COCNS(=O)(=O)CC1CC1	COC[N]S(=O)(=O)CC1CC1 + [H]	102.7
aminomethyl	COCNS(=O)(=O)CCN	COC[N]S(=O)(=O)CCN + [H]	102.9
benzyl	COCNS(=O)(=O)CCc1ccccc1	COC[N]S(=O)(=O)CCc1ccccc1 + [H]	103.0
amino	COCNS(=O)(=O)CN	COC[N]S(=O)(=O)CN + [H]	103.3
formyl	COCNS(=O)(=O)CC=O	COC[N]S(=O)(=O)CC=O + [H]	103.8
vinyl	C=CCS(=O)(=O)NCOC	C=CCS(=O)(=O)[N]COC + [H]	104.0
phenyl	COCNS(=O)(=O)Cc1ccccc1	COC[N]S(=O)(=O)Cc1ccccc1 + [H]	104.1
dimethylamino	COCNS(=O)(=O)CN(C)C	COC[N]S(=O)(=O)CN(C)C + [H]	104.2
hydroxymethyl	COCNS(=O)(=O)CCO	COC[N]S(=O)(=O)CCO + [H]	104.4
acetamido	COCNS(=O)(=O)CNC(C)=O	COC[N]S(=O)(=O)CNC(C)=O + [H]	104.5
methylthio	COCNS(=O)(=O)CSC	COC[N]S(=O)(=O)CSC + [H]	104.7
ethynyl	C#CCS(=O)(=O)NCOC	C#CCS(=O)(=O)[N]COC + [H]	104.7
carbamoyl	COCNS(=O)(=O)CC(N)=O	COC[N]S(=O)(=O)CC(N)=O + [H]	104.8
bromo	COCNS(=O)(=O)CBr	COC[N]S(=O)(=O)CBr + [H]	104.8
mercapto	COCNS(=O)(=O)CS	COC[N]S(=O)(=O)CS + [H]	104.9
methoxy	COCNS(=O)(=O)COC	COC[N]S(=O)(=O)COC + [H]	105.1
trifluoromethyl	COCNS(=O)(=O)CC(F)(F)F	COC[N]S(=O)(=O)CC(F)(F)F + [H]	105.2
acetyl	COCNS(=O)(=O)CC(C)=O	COC[N]S(=O)(=O)CC(C)=O + [H]	105.3
fluoro	COCNS(=O)(=O)CF	COC[N]S(=O)(=O)CF + [H]	105.3
chloro	COCNS(=O)(=O)CCl	COC[N]S(=O)(=O)CCl + [H]	105.6
methoxycarbonyl	COCNS(=O)(=O)CC(=O)OC	COC[N]S(=O)(=O)CC(=O)OC + [H]	106.2
carboxy	COCNS(=O)(=O)CC(=O)O	COC[N]S(=O)(=O)CC(=O)O + [H]	106.6
cyano	COCNS(=O)(=O)CC#N	COC[N]S(=O)(=O)CC#N + [H]	106.6
hydroxy	COCNS(=O)(=O)CO	COC[N]S(=O)(=O)CO + [H]	106.7
acetoxy	COCNS(=O)(=O)COC(C)=O	COC[N]S(=O)(=O)COC(C)=O + [H]	106.8
nitro	COCNS(=O)(=O)C[N+](=O)[O-]	COC[N]S(=O)(=O)C[N+](=O)[O-] + [H]	107.7
methylsulfonyl	COCNS(=O)(=O)CS(C)(=O)=O	COC[N]S(=O)(=O)CS(C)(=O)=O + [H]	108.7